Computed effects of one substituent (isolated molecules, 298.15 K, from a machine-learned potential, ±2 kJ/mol):

Bond dissociation enthalpy

substituent	molecule	product	bond dissociation enthalpy (kJ/mol)
cyclobutyl	N=C(CCCO)OCC1CCC1	N=C([CH]CCO)OCC1CCC1 + [H]	384
4-cyanophenyl	N#Cc1ccc(COC(=N)CCCO)cc1	N#Cc1ccc(COC(=N)[CH]CCO)cc1 + [H]	401
H	COC(=N)CCCO	COC(=N)[CH]CCO + [H]	388
methoxy	COCOC(=N)CCCO	COCOC(=N)[CH]CCO + [H]	383
allyl	C=CCCOC(=N)CCCO	C=CCCOC(=N)[CH]CCO + [H]	389
difluoromethyl	N=C(CCCO)OCC(F)F	N=C([CH]CCO)OCC(F)F + [H]	396

Deprotonation enthalpy

substituent	molecule	product	deprotonation enthalpy (kJ/mol)
methoxycarbonyl	COC(=O)C(N)C(=O)NCN(C)C	COC(=O)[C-](N)C(=O)NCN(C)C	1450
benzyl	CN(C)CNC(=O)C(N)Cc1ccccc1	CN(C)CNC(=O)[C-](N)Cc1ccccc1	1548
carboxy	CN(C)CNC(=O)C(N)C(=O)O	CN(C)CNC(=O)[C-](N)C(=O)O	1423
methoxy	COC(N)C(=O)NCN(C)C	CO[C-](N)C(=O)NCN(C)C	1578
hydroxymethyl	CN(C)CNC(=O)C(N)CO	CN(C)CNC(=O)[C-](N)CO	1542
formyl	CN(C)CNC(=O)C(N)C=O	CN(C)CNC(=O)[C-](N)C=O	1415
cyclopropyl	CN(C)CNC(=O)C(N)C1CC1	CN(C)CNC(=O)[C-](N)C1CC1	1555
acetyl	CC(=O)C(N)C(=O)NCN(C)C	CC(=O)[C-](N)C(=O)NCN(C)C	1446
vinyl	C=CC(N)C(=O)NCN(C)C	C=C[C-](N)C(=O)NCN(C)C	1487
methylsulfonyl	CN(C)CNC(=O)C(N)S(C)(=O)=O	CN(C)CNC(=O)[C-](N)S(C)(=O)=O	1460
carbamoyl	CN(C)CNC(=O)C(N)C(N)=O	CN(C)CNC(=O)[C-](N)C(N)=O	1459
H	CN(C)CNC(=O)CN	CN(C)CNC(=O)[CH-]N	1573
hydroxy	CN(C)CNC(=O)C(N)O	CN(C)CNC(=O)[C-](N)O	1576
4-methoxyphenyl	COc1ccc(C(N)C(=O)NCN(C)C)cc1	COc1ccc([C-](N)C(=O)NCN(C)C)cc1	1506
phenyl	CN(C)CNC(=O)C(N)c1ccccc1	CN(C)CNC(=O)[C-](N)c1ccccc1	1502
aminomethyl	CN(C)CNC(=O)C(N)CN	CN(C)CNC(=O)[C-](N)CN	1565
methoxymethyl	COCC(N)C(=O)NCN(C)C	COC[C-](N)C(=O)NCN(C)C	1540
cyano	CN(C)CNC(=O)C(N)C#N	CN(C)CNC(=O)[C-](N)C#N	1440
acetoxy	CC(=O)OC(N)C(=O)NCN(C)C	CC(=O)O[C-](N)C(=O)NCN(C)C	1555
acetamido	CC(=O)NC(N)C(=O)NCN(C)C	CC(=O)N[C-](N)C(=O)NCN(C)C	1534
dihydroxyboryl	CN(C)CNC(=O)C(N)B(O)O	CN(C)CNC(=O)[C-](N)B(O)O	1480
isopropyl	CC(C)C(N)C(=O)NCN(C)C	CC(C)[C-](N)C(=O)NCN(C)C	1573
trifluoromethyl	CN(C)CNC(=O)C(N)C(F)(F)F	CN(C)CNC(=O)[C-](N)C(F)(F)F	1491
methyl	CC(N)C(=O)NCN(C)C	C[C-](N)C(=O)NCN(C)C	1572
ethyl	CCC(N)C(=O)NCN(C)C	CC[C-](N)C(=O)NCN(C)C	1569
ethynyl	C#CC(N)C(=O)NCN(C)C	C#C[C-](N)C(=O)NCN(C)C	1489
dimethylamino	CN(C)CNC(=O)C(N)N(C)C	CN(C)CNC(=O)[C-](N)N(C)C	1566
fluoro	CN(C)CNC(=O)C(N)F	CN(C)CNC(=O)[C-](N)F	1577
tert-butyl	CN(C)CNC(=O)C(N)C(C)(C)C	CN(C)CNC(=O)[C-](N)C(C)(C)C	1566
allyl	C=CCC(N)C(=O)NCN(C)C	C=CC[C-](N)C(=O)NCN(C)C	1555
nitro	CN(C)CNC(=O)C(N)[N+](=O)[O-]	CN(C)CNC(=O)[C-](N)[N+](=O)[O-]	1382
methylthio	CSC(N)C(=O)NCN(C)C	CS[C-](N)C(=O)NCN(C)C	1514
2-thienyl	CN(C)CNC(=O)C(N)c1cccs1	CN(C)CNC(=O)[C-](N)c1cccs1	1478
amino	CN(C)CNC(=O)C(N)N	CN(C)CNC(=O)[C-](N)N	1575
mercapto	CN(C)CNC(=O)C(N)S	CN(C)CNC(=O)[C-](N)S	1524

Proton affinity

substituent	molecule	product	proton affinity (kJ/mol)
methylthio	CSCNS(=O)(=O)c1cccc(C(N)=O)c1	CSCNS(=O)(=[OH+])c1cccc(C(N)=O)c1	829
chloro	NC(=O)c1cccc(S(=O)(=O)NCCl)c1	NC(=O)c1cccc(S(=O)(=[OH+])NCCl)c1	801
methylsulfonyl	CS(=O)(=O)CNS(=O)(=O)c1cccc(C(N)=O)c1	CS(=O)(=O)CNS(=O)(=[OH+])c1cccc(C(N)=O)c1	842
ethyl	CCCNS(=O)(=O)c1cccc(C(N)=O)c1	CCCNS(=O)(=[OH+])c1cccc(C(N)=O)c1	833
nitro	NC(=O)c1cccc(S(=O)(=O)NC[N+](=O)[O-])c1	NC(=O)c1cccc(S(=O)(=[OH+])NC[N+](=O)[O-])c1	799
isopropyl	CC(C)CNS(=O)(=O)c1cccc(C(N)=O)c1	CC(C)CNS(=O)(=[OH+])c1cccc(C(N)=O)c1	838
bromo	NC(=O)c1cccc(S(=O)(=O)NCBr)c1	NC(=O)c1cccc(S(=O)(=[OH+])NCBr)c1	800
ethynyl	C#CCNS(=O)(=O)c1cccc(C(N)=O)c1	C#CCNS(=O)(=[OH+])c1cccc(C(N)=O)c1	813
cyclopropyl	NC(=O)c1cccc(S(=O)(=O)NCC2CC2)c1	NC(=O)c1cccc(S(=O)(=[OH+])NCC2CC2)c1	829
tert-butyl	CC(C)(C)CNS(=O)(=O)c1cccc(C(N)=O)c1	CC(C)(C)CNS(=O)(=[OH+])c1cccc(C(N)=O)c1	834
hydroxy	NC(=O)c1cccc(S(=O)(=O)NCO)c1	NC(=O)c1cccc(S(=O)(=[OH+])NCO)c1	823
methoxycarbonyl	COC(=O)CNS(=O)(=O)c1cccc(C(N)=O)c1	COC(=O)CNS(=O)(=[OH+])c1cccc(C(N)=O)c1	859
mercapto	NC(=O)c1cccc(S(=O)(=O)NCS)c1	NC(=O)c1cccc(S(=O)(=[OH+])NCS)c1	816
acetoxy	CC(=O)OCNS(=O)(=O)c1cccc(C(N)=O)c1	CC(=O)OCNS(=O)(=[OH+])c1cccc(C(N)=O)c1	837
methyl	CCNS(=O)(=O)c1cccc(C(N)=O)c1	CCNS(=O)(=[OH+])c1cccc(C(N)=O)c1	830
H	CNS(=O)(=O)c1cccc(C(N)=O)c1	CNS(=O)(=[OH+])c1cccc(C(N)=O)c1	823
fluoro	NC(=O)c1cccc(S(=O)(=O)NCF)c1	NC(=O)c1cccc(S(=O)(=[OH+])NCF)c1	803
vinyl	C=CCNS(=O)(=O)c1cccc(C(N)=O)c1	C=CCNS(=O)(=[OH+])c1cccc(C(N)=O)c1	831
methoxy	COCNS(=O)(=O)c1cccc(C(N)=O)c1	COCNS(=O)(=[OH+])c1cccc(C(N)=O)c1	846
trifluoromethyl	NC(=O)c1cccc(S(=O)(=O)NCC(F)(F)F)c1	NC(=O)c1cccc(S(=O)(=[OH+])NCC(F)(F)F)c1	809
cyano	N#CCNS(=O)(=O)c1cccc(C(N)=O)c1	N#CCNS(=O)(=[OH+])c1cccc(C(N)=O)c1	792
hydroxymethyl	NC(=O)c1cccc(S(=O)(=O)NCCO)c1	NC(=O)c1cccc(S(=O)(=[OH+])NCCO)c1	864
formyl	NC(=O)c1cccc(S(=O)(=O)NCC=O)c1	NC(=O)c1cccc(S(=O)(=[OH+])NCC=O)c1	849
carboxy	NC(=O)c1cccc(S(=O)(=O)NCC(=O)O)c1	NC(=O)c1cccc(S(=O)(=[OH+])NCC(=O)O)c1	850